Distorted molecules, calculated positions (Å) and forces (kJ/mol/Å, ±0.9). Atoms in the order of the SMILES, hydrogens last

**C=C[C@@H](CF)C[C@H](C=C)[S@@](C)=O**

Energy above the relaxed shape: 513.4 kJ/mol

atom x y z Fx Fy Fz
C1 0.502 -0.444 -2.678 80.1 146.2 16.0
C2 1.195 0.261 -1.808 115.7 -80.6 -6.4
C3 1.714 -0.303 -0.541 -294.0 378.5 136.0
C4 3.141 -0.184 -0.296 -37.0 105.6 -291.0
F5 3.491 1.171 -0.270 42.1 -76.7 -29.4
C6 0.882 0.583 0.535 61.7 -988.0 270.7
C7 -0.585 0.194 0.593 -5.2 334.4 237.5
C8 -1.342 1.454 1.445 1327.5 -1180.7 481.7
C9 -2.142 2.044 0.884 -1629.5 1038.6 -802.2
S10 -0.880 -1.298 1.530 -419.9 720.3 443.3
C11 -2.613 -1.404 1.045 139.0 -505.4 -386.6
O12 -0.125 -2.323 1.045 391.9 -654.0 -351.3
H13 0.380 0.022 -3.577 -93.4 116.3 -225.4
H14 0.205 -1.417 -2.672 -53.2 -253.4 71.4
H15 1.443 1.274 -2.070 16.7 26.5 10.9
H16 1.404 -1.292 -0.447 -45.5 -168.1 26.7
H17 3.549 -0.793 -1.098 109.9 74.9 -50.1
H18 3.437 -0.643 0.548 88.3 -108.0 320.6
H19 1.323 0.129 1.595 -84.8 96.9 -196.3
H20 1.117 1.499 0.657 128.0 635.7 -22.5
H21 -1.006 0.219 -0.369 -79.5 -30.6 -125.8
H22 -0.916 1.642 2.385 32.4 16.2 111.0
H23 -2.751 1.841 -0.121 192.1 18.2 194.6
H24 -2.768 2.816 1.505 128.3 -76.2 -131.3
H25 -2.985 -2.470 1.315 37.7 194.6 27.2
H26 -2.460 -1.614 -0.127 -55.9 69.2 197.9
H27 -3.291 -0.631 1.149 -93.3 149.6 72.9

**N#C/C=C\C=C\N**

Energy above the relaxed shape: 15.3 kJ/mol

atom x y z Fx Fy Fz
N1 2.401 -1.679 -1.979 -40.6 37.9 125.2
C2 2.171 -1.363 -0.872 87.7 -64.8 -160.5
C3 1.963 -0.977 0.472 -135.1 46.5 -78.1
C4 0.818 -0.323 0.779 -3.2 63.6 136.7
C5 -0.242 0.083 -0.116 -25.5 3.3 100.8
C6 -1.334 0.755 0.382 73.3 -65.1 -120.6
N7 -2.436 1.070 -0.392 88.7 -68.0 -91.7
H8 2.695 -1.184 1.196 69.6 -27.8 61.4
H9 0.729 -0.029 1.857 -11.7 -22.4 -104.1
H10 -0.144 -0.234 -1.152 -27.0 24.9 7.6
H11 -1.381 1.017 1.438 -8.1 -4.1 -27.3
H12 -2.316 1.046 -1.420 -6.6 -0.2 122.7
H13 -3.000 1.809 -0.073 -61.5 76.3 27.9

**CCC[C@@H](CO)Oc1ccccc1**

Energy above the relaxed shape: 1085.5 kJ/mol

atom x y z Fx Fy Fz
C1 1.988 0.712 -3.066 1109.7 -985.8 337.8
C2 1.966 0.891 -1.654 -26.1 95.7 548.1
C3 0.539 0.713 -0.997 -100.4 72.6 -144.4
C4 0.451 1.120 0.538 -55.8 -11.1 -387.8
C5 0.529 2.645 0.720 -346.2 -609.0 532.8
O6 -0.429 3.263 0.100 469.0 477.8 -490.9
O7 -0.868 0.650 1.011 814.1 2549.5 -376.2
C8 -1.051 -0.397 1.127 -658.5 -2774.3 447.4
C9 -2.313 -0.727 1.520 -348.2 -542.3 115.1
C10 -2.681 -2.172 1.793 3.0 23.3 -80.6
C11 -2.077 -3.429 1.629 698.0 1137.7 -315.5
C12 -0.648 -3.189 1.156 -323.1 463.7 201.3
C13 -0.333 -1.750 1.170 559.5 89.5 -406.8
H14 1.347 1.015 -3.594 -833.2 540.7 -716.7
H15 1.810 -0.483 -3.270 -1.7 214.3 70.3
H16 3.103 0.598 -3.508 -242.8 132.5 70.6
H17 2.545 0.191 -1.015 22.2 -23.8 -110.9
H18 2.445 1.833 -1.263 -74.7 -22.4 -80.7
H19 0.248 -0.387 -1.139 17.5 158.7 18.8
H20 -0.187 1.401 -1.646 108.7 -149.4 159.2
H21 1.204 0.601 1.064 78.5 -48.5 89.4
H22 0.427 2.558 1.841 23.5 147.1 -44.2
H23 1.429 2.844 0.466 565.0 220.2 -171.0
H24 -1.184 3.030 0.407 -746.2 -217.3 290.2
H25 -3.203 -0.097 1.576 63.1 32.2 6.6
H26 -3.662 -2.353 2.059 -220.0 57.0 73.7
H27 -2.193 -4.322 1.778 -295.8 -881.9 193.3
H28 0.175 -3.857 1.117 32.8 -58.5 -31.6
H29 0.850 -1.537 0.575 -291.6 -88.3 202.6

**CC(C)C#[N+][O-]**

Energy above the relaxed shape: 69.1 kJ/mol

atom x y z Fx Fy Fz
C1 -1.240 0.253 0.762 3.8 -2.6 -24.2
C2 0.051 -0.391 0.258 -8.9 -20.7 -157.3
C3 1.271 0.463 0.598 -5.9 -5.9 -20.8
C4 -0.030 -0.633 -1.285 94.4 179.9 1590.4
N5 -0.096 -0.742 -2.344 -79.3 -144.0 -1328.7
O6 -0.165 -0.882 -3.548 -3.9 -2.2 -46.0
H7 -1.375 1.234 0.307 -1.0 -1.9 2.6
H8 -2.107 -0.358 0.525 -1.2 0.1 0.9
H9 -1.188 0.379 1.842 3.2 -1.2 0.8
H10 0.163 -1.369 0.731 -1.1 -0.6 -19.9
H11 1.184 1.446 0.137 1.6 -0.2 1.8
H12 2.189 -0.002 0.247 1.0 0.9 0.8
H13 1.337 0.592 1.677 -2.7 -1.7 -0.6

**C=C[C@@H](CCO)C[C@@H](C=C)OC**

Energy above the relaxed shape: 33.2 kJ/mol

atom x y z Fx Fy Fz
C1 0.789 0.633 2.683 294.7 43.1 98.7
C2 -0.201 0.201 1.994 -588.1 113.0 49.2
C3 -0.298 -0.709 0.861 76.9 -75.9 -81.4
C4 -1.057 -1.988 1.238 -0.4 5.1 12.0
C5 -0.904 -3.125 0.243 2.7 0.1 -0.9
O6 0.451 -3.511 0.056 -1.3 0.7 -1.0
C7 -0.919 -0.050 -0.372 -2.2 10.3 4.9
C8 -0.138 1.146 -0.891 2.1 1.6 1.7
C9 1.231 0.755 -1.363 3.7 0.8 1.2
C10 2.361 1.268 -0.878 -4.3 -1.4 -2.3
O11 -0.912 1.685 -1.954 -0.9 -1.5 0.2
C12 -0.441 2.941 -2.391 -1.1 0.4 -2.0
H13 0.727 1.307 3.526 -16.8 -5.4 -9.7
H14 1.774 0.289 2.389 27.0 12.1 18.9
H15 -1.272 0.605 2.338 200.2 -78.5 -68.2
H16 0.735 -0.981 0.637 4.0 -25.8 -30.9
H17 -0.703 -2.332 2.215 -1.0 0.5 -1.4
H18 -2.122 -1.763 1.355 0.8 1.1 0.6
H19 -1.261 -2.838 -0.743 -0.6 0.3 -1.1
H20 -1.504 -3.979 0.571 -0.1 1.3 0.8
H21 0.798 -3.795 0.903 0.5 -1.1 0.7
H22 -1.933 0.286 -0.139 0.6 0.1 2.3
H23 -1.001 -0.769 -1.190 1.7 -1.1 4.9
H24 -0.038 1.900 -0.099 -0.4 -0.2 0.0
H25 1.260 0.004 -2.146 0.0 -0.5 -0.4
H26 3.327 0.949 -1.242 0.9 0.1 0.2
H27 2.341 2.016 -0.097 0.4 0.5 1.0
H28 -1.135 3.293 -3.149 0.2 -0.2 0.3
H29 -0.415 3.658 -1.565 0.1 0.5 0.7
H30 0.560 2.872 -2.823 0.7 0.3 0.7

**CC(=O)NCSCc1ccco1**

Energy above the relaxed shape: 29.8 kJ/mol

atom x y z Fx Fy Fz
C1 3.291 -1.622 0.220 24.1 23.6 -164.4
C2 1.821 -1.325 0.358 152.6 153.2 273.9
O3 0.970 -1.661 -0.394 -141.0 -83.1 -166.3
N4 1.545 -0.604 1.517 -113.4 -59.5 -96.8
C5 0.209 -0.150 1.829 47.9 59.2 -36.7
S6 -0.023 1.664 1.619 1.5 -56.1 -51.4
C7 -0.092 1.707 -0.234 -155.6 -39.8 108.7
C8 -1.368 1.170 -0.775 44.8 99.2 79.5
C9 -1.680 -0.013 -1.288 -104.1 -219.8 -150.9
C10 -3.111 0.049 -1.622 67.9 19.5 53.2
C11 -3.503 1.286 -1.216 -14.2 -126.7 -43.5
O12 -2.484 1.961 -0.700 115.4 101.3 48.5
H13 3.945 -1.100 0.911 -14.9 11.7 2.7
H14 3.424 -2.680 0.350 11.6 -50.6 3.7
H15 3.585 -1.383 -0.841 -19.8 -22.2 108.1
H16 2.288 -0.266 2.062 82.7 35.5 51.0
H17 -0.039 -0.322 2.860 -3.9 -19.9 42.4
H18 -0.465 -0.698 1.186 -27.2 2.2 -11.2
H19 0.712 1.144 -0.613 100.0 -56.1 -43.3
H20 0.001 2.727 -0.482 27.7 113.5 -30.7
H21 -1.019 -0.871 -1.505 -40.4 84.0 36.4
H22 -3.748 -0.724 -2.017 14.1 3.4 -7.8
H23 -4.436 1.785 -1.212 -56.2 27.2 -4.8

**N=C(Cc1ccco1)OCF**

Energy above the relaxed shape: 27.7 kJ/mol

atom x y z Fx Fy Fz
N1 0.065 -0.532 -1.594 -4.6 -1.8 -0.1
C2 0.921 -0.007 -0.824 10.3 4.6 5.0
C3 0.728 0.602 0.545 -5.1 -3.2 -0.4
C4 -0.613 0.343 1.118 0.7 3.1 -0.4
C5 -1.744 1.086 1.222 0.5 1.3 -1.2
C6 -2.725 0.247 1.843 -1.5 -1.3 0.3
C7 -2.112 -0.940 2.065 -0.3 -0.7 0.5
O8 -0.824 -0.903 1.629 -0.7 -1.1 1.3
O9 2.215 0.090 -1.189 -49.6 7.1 36.0
C10 2.505 -0.438 -2.463 -435.3 -69.7 19.0
F11 3.734 -0.279 -2.613 561.3 72.0 -72.1
H12 -0.851 -0.521 -1.157 -0.9 0.7 0.6
H13 1.507 0.215 1.201 0.5 -0.4 0.6
H14 0.887 1.676 0.461 0.5 1.8 0.2
H15 -1.862 2.104 0.896 0.3 -0.9 0.6
H16 -3.741 0.495 2.090 0.8 0.2 0.0
H17 -2.432 -1.866 2.504 0.5 0.7 -0.4
H18 1.970 0.112 -3.233 -38.8 -2.3 4.0
H19 2.269 -1.499 -2.495 -38.6 -10.0 6.0

**CC[C@@H]1CC[C@H]1C1CC1**

Energy above the relaxed shape: 137.2 kJ/mol

atom x y z Fx Fy Fz
C1 2.250 -1.397 -1.802 -41.7 -72.7 140.0
C2 1.446 -1.065 -0.510 -71.6 -81.9 -151.0
C3 0.487 0.115 -0.740 -124.3 -412.7 -99.0
C4 1.024 1.445 -0.954 221.2 244.4 259.0
C5 -0.147 2.021 -0.086 -105.5 -121.9 -115.0
C6 -0.315 0.561 0.468 -38.2 14.7 96.2
C7 -1.710 -0.015 0.740 139.7 552.2 -392.7
C8 -1.907 -1.104 1.489 30.6 -709.8 578.7
C9 -2.322 0.220 2.123 -192.9 -87.3 -212.3
H10 2.947 -2.242 -1.576 -37.9 81.6 -57.3
H11 1.609 -1.610 -2.647 -36.9 -57.5 2.8
H12 2.725 -0.507 -2.110 121.7 82.8 -19.8
H13 0.913 -2.007 -0.214 13.2 92.9 -2.9
H14 2.119 -0.806 0.281 49.1 13.0 52.6
H15 -0.219 -0.198 -1.584 65.3 49.0 88.8
H16 1.204 1.855 -1.908 5.8 26.8 -114.1
H17 2.028 1.564 -0.337 -174.6 -16.7 -110.4
H18 0.007 2.824 0.577 39.5 86.1 82.7
H19 -1.049 2.266 -0.704 75.5 -21.9 30.2
H20 0.299 0.367 1.375 -20.7 38.9 -35.6
H21 -2.331 0.109 -0.150 -16.0 14.8 33.7
H22 -1.025 -1.596 2.081 -133.6 88.6 -142.4
H23 -2.685 -1.924 1.323 94.5 152.2 -1.9
H24 -3.409 0.354 2.122 57.8 22.9 13.1
H25 -1.772 0.730 2.854 79.9 21.6 76.7